## Bond strengths of O=CCC=NO, calculated (gas phase, 298.15 K, machine-learned potential, ±1.8 kJ/mol)

| bond | radicals formed | bond dissociation enthalpy (kJ/mol) |
| --- | --- | --- |
| N-O | [N]=CCC=O + hydroxyl radical, [OH] | 263 |
| C-C | formyl radical, [CH]=O + [CH2]C=NO | 287 |
| C-H | O=C[CH]C=NO + hydrogen atom, [H] | 347 |
| O-H | [O]N=CCC=O + hydrogen atom, [H] | 355 |
| C-C | [CH2]C=O + [CH]=NO | 375 |
| C-H | O=[C]CC=NO + hydrogen atom, [H] | 377 |
| C-H | O=CC[C]=NO + hydrogen atom, [H] | 441 |